Computed conformers (gas phase, atoms numbered as in the SMILES, hydrogens last, machine-learned potential, ±0.004 eV)

CC[C@@](N)(O)CN(C)C

conformer	shape	relative energy (eV)
1	C1-C2-C3-N4 -60°; C2-C3-N4-H15 177°; C2-C3-O5-H17 169°; C2-C3-C6-N7 -175°; C3-C6-N7-C8 128°; hydrogen bond O5-H···N7 2.29 Å	0.000
2	C1-C2-C3-N4 60°; C2-C3-N4-H15 172°; C2-C3-O5-H17 81°; C2-C3-C6-N7 -71°; C3-C6-N7-C8 102°; hydrogen bond O5-H···N7 2.15 Å	0.012
3	C1-C2-C3-N4 63°; C2-C3-N4-H15 176°; C2-C3-O5-H17 170°; C2-C3-C6-N7 -172°; C3-C6-N7-C8 -110°; hydrogen bond O5-H···N7 2.26 Å	0.013
4	C1-C2-C3-N4 -58°; C2-C3-N4-H15 57°; C2-C3-O5-H17 77°; C2-C3-C6-N7 -71°; C3-C6-N7-C8 107°; hydrogen bond O5-H···N7 2.17 Å	0.019

CC[C@@](N)(O)CNC(C)=O

conformer	shape	relative energy (eV)
1	C1-C2-C3-N4 175°; C2-C3-N4-H16 55°; C2-C3-O5-H18 144°; C2-C3-C6-N7 165°; C3-C6-N7-C8 80°; hydrogen bond O5-H···O10 1.87 Å	0.000
2	C1-C2-C3-N4 -67°; C2-C3-N4-H16 176°; C2-C3-O5-H18 145°; C2-C3-C6-N7 166°; C3-C6-N7-C8 78°; hydrogen bond O5-H···O10 1.85 Å	0.001
3	C1-C2-C3-N4 52°; C2-C3-N4-H16 58°; C2-C3-O5-H18 146°; C2-C3-C6-N7 167°; C3-C6-N7-C8 79°; hydrogen bond O5-H···O10 1.86 Å	0.024
4	C1-C2-C3-N4 -64°; C2-C3-N4-H16 176°; C2-C3-O5-H18 144°; C2-C3-C6-N7 -68°; C3-C6-N7-C8 -84°; hydrogen bond O5-H···O10 1.95 Å	0.025
5	C1-C2-C3-N4 59°; C2-C3-N4-H16 173°; C2-C3-O5-H18 138°; C2-C3-C6-N7 -62°; C3-C6-N7-C8 -85°; hydrogen bond O5-H···O10 1.93 Å	0.032

CC[C@@](N)(O)COC(C)=O

conformer	shape	relative energy (eV)
1	C1-C2-C3-N4 -176°; C2-C3-N4-H16 180°; C2-C3-O5-H18 95°; C2-C3-C6-O7 180°; C3-C6-O7-C8 92°; hydrogen bond O5-H···O10 2.07 Å	0.000
2	C1-C2-C3-N4 63°; C2-C3-N4-H16 56°; C2-C3-O5-H18 106°; C2-C3-C6-O7 -44°; C3-C6-O7-C8 -84°; hydrogen bond O5-H···O10 1.89 Å	0.024
3	C1-C2-C3-N4 -175°; C2-C3-N4-H16 -112°; C2-C3-O5-H18 -135°; C2-C3-C6-O7 48°; C3-C6-O7-C8 94°; hydrogen bond N4-H···O10 2.12 Å	0.030
4	C1-C2-C3-N4 -59°; C2-C3-N4-H16 55°; C2-C3-O5-H18 73°; C2-C3-C6-O7 -68°; C3-C6-O7-C8 109°	0.044
5	C1-C2-C3-N4 -179°; C2-C3-N4-H16 -172°; C2-C3-O5-H18 -76°; C2-C3-C6-O7 58°; C3-C6-O7-C8 -180°	0.052